Isomers, calculated (isolated molecules, 298.15 K)

**C5H8ClNO3 (±0.2 kcal/mol)**

isomer	ΔH relative to the lowest isomer listed (kcal/mol)
O=C(CCO)O/N=C/CCl	0.0
O=C(CCO)O/N=C\CCl	0.6

**C12H20N2OS (±0.3 kcal/mol)**

isomer	ΔH relative to the lowest isomer listed (kcal/mol)
CC[C@H]1N[C@H]2CC[C@](S)(C#N)CC[C@@H]2CO1	0.0
CC[C@H]1N[C@H]2CC[C@](S)(C#N)CC[C@H]2CO1	2.7
CC[C@H]1N[C@@H]2CC[C@](S)(C#N)CC[C@@H]2CO1	2.7
CC[C@H]1N[C@@H]2CC[C@](S)(C#N)CC[C@H]2CO1	5.5

**C6H11NO4 (±0.5 kcal/mol)**

isomer	ΔH relative to the lowest isomer listed (kcal/mol)
CC(=O)NC[C@H](O)OC(C)=O	0.0
COC[C@H](OC(C)=O)C(N)=O	16.2
CC(=O)OCC(C)(C)[N+](=O)[O-]	70.2
CC(=O)OC(C)(C)C[N+](=O)[O-]	70.8
CC(=O)O[C@H](C)CC[N+](=O)[O-]	70.9
CC(=O)OCC[C@H](C)[N+](=O)[O-]	71.3
COC(=O)CC(C)(C)[N+](=O)[O-]	72.8
CCC[C@H](OC(C)=O)[N+](=O)[O-]	73.1
COC(=O)CC[C@H](C)[N+](=O)[O-]	73.3
COC(=O)C(C)(C)C[N+](=O)[O-]	75.8
O=[N+]([O-])O[C@H]1CCC[C@H](O)C1	106.0
COO[C@H]1CCC[C@@H]1[N+](=O)[O-]	149.2

**C12H26FNO2SSi (±0.3 kcal/mol)**

isomer	ΔH relative to the lowest isomer listed (kcal/mol)
C[C@H](CF)[C@@]1(S(C)(=O)=O)CC[C@](N)([Si](C)(C)C)C1	0.0
C[C@H](CF)[C@]1(S(C)(=O)=O)CC[C@](N)([Si](C)(C)C)C1	0.4
C[C@H](CF)[C@]1(S(C)(=O)=O)CC[C@@](N)([Si](C)(C)C)C1	0.5
C[C@H](CF)[C@@]1(S(C)(=O)=O)CC[C@@](N)([Si](C)(C)C)C1	1.3

**C7H11NO (±0.19 kcal/mol)**

isomer	ΔH relative to the lowest isomer listed (kcal/mol)
CC(=O)/C=C/C=C/CN	0.0
CC(=O)/C=C\C=C\CN	1.5
CC(=O)/C=C/C=C\CN	1.8
CC(=O)/C=C\C=C/CN	4.2

**C7H8F2O2 (±0.2 kcal/mol)**

isomer	ΔH relative to the lowest isomer listed (kcal/mol)
C=C/C=C(/C(=O)CO)C(F)F	0.0
C=C/C=C(\C(=O)CO)C(F)F	1.1

**C7H11ClO (±0.19 kcal/mol)**

isomer	ΔH relative to the lowest isomer listed (kcal/mol)
C=CCOC/C=C/CCl	0.0
C=CCOC/C=C\CCl	1.5

**C6H10ClFN2O (±0.2 kcal/mol)**

isomer	ΔH relative to the lowest isomer listed (kcal/mol)
C[C@]1(C(N)=O)CN[C@](F)(Cl)C1	0.0
C[C@]1(C(N)=O)CN[C@@](F)(Cl)C1	0.2